Conformers (computed, isolated molecules, atoms numbered as in the SMILES, hydrogens last, ±0.1 kcal/mol):

CC(=O)[C@@H]1CCCC[C@H]1C#N:

conformer,shape,relative energy (kcal/mol)
1,C1-C2-C4-C5 -49°; C2 on C4 axial; C10 on C9 axial,0.00
2,C1-C2-C4-C5 -99°; C2 on C4 equatorial; C10 on C9 equatorial,0.01
3,C1-C2-C4-C5 89°; C2 on C4 equatorial; C10 on C9 equatorial,1.66
4,C1-C2-C4-C5 -91°,5.16
5,C1-C2-C4-C5 -72°,5.94

C#C[C@@H]1CCC[C@H](OC)O1:

conformer,shape,relative energy (kcal/mol)
1,C6-C7-O8-C9 175°; C2 on C3 equatorial; O8 on C7 equatorial,0.00
2,C6-C7-O8-C9 -60°; C2 on C3 equatorial; O8 on C7 equatorial,2.49
3,C6-C7-O8-C9 170°,2.93
4,C6-C7-O8-C9 174°,4.19
5,C6-C7-O8-C9 89°; C2 on C3 equatorial; O8 on C7 equatorial,4.36

CC(=O)NC1=C[C@@H]1C(N)=O:

conformer,shape,relative energy (kcal/mol)
1,C1-C2-N4-C5 -1°; C2-N4-C5-C6 0°; C6-C7-C8-N9 -27°; C7-C8-N9-H17 172°,0.00
2,C1-C2-N4-C5 177°; C2-N4-C5-C6 3°; C6-C7-C8-N9 -27°; C7-C8-N9-H17 171°,0.29
3,C1-C2-N4-C5 178°; C2-N4-C5-C6 3°; C6-C7-C8-N9 -28°; C7-C8-N9-H17 16°,0.35
4,C1-C2-N4-C5 2°; C2-N4-C5-C6 171°; C6-C7-C8-N9 139°; C7-C8-N9-H17 -13°,0.44
5,C1-C2-N4-C5 -176°; C2-N4-C5-C6 177°; C6-C7-C8-N9 -164°; C7-C8-N9-H17 170°,1.21

O=S(=O)(Nc1nn[nH]n1)c1cccc(S)n1:

conformer,shape,relative energy (kcal/mol)
1,O1-S2-N4-C5 -60°; S2-N4-C5-N6 -163°; O1-S2-C10-C11 -17°; C13-C14-S15-H22 -180°,0.00
2,O1-S2-N4-C5 61°; S2-N4-C5-N6 -10°; O1-S2-C10-C11 14°; C13-C14-S15-H22 178°,0.46
3,O1-S2-N4-C5 -60°; S2-N4-C5-N6 -166°; O1-S2-C10-C11 -19°; C13-C14-S15-H22 0°,1.03
4,O1-S2-N4-C5 61°; S2-N4-C5-N6 -9°; O1-S2-C10-C11 19°; C13-C14-S15-H22 -1°,1.32